Reaction enthalpies from bond strengths, computed (isolated molecules, 298.15 K, bond dissociation enthalpies in kcal/mol, ±0.5 kcal/mol)

CCOCOCCCO + water, O → OCCCOCOCCO + hydrogen, [H][H]
Broken: C-H in CCOCOCCCO 102.2, O-H in water, O 118.6
Formed: C-O in OCCCOCOCCO 96.1, H-H in hydrogen, [H][H] 104.1
ΔH = 220.8 - 200.2 = 20.6 kcal/mol

CCC#CCC(C)C + methane, C → CCC#CCC(C)(C)C + hydrogen, [H][H]
Broken: C-H in CCC#CCC(C)C 97.9, C-H in methane, C 104.7
Formed: C-C in CCC#CCC(C)(C)C 88.8, H-H in hydrogen, [H][H] 104.1
ΔH = 202.6 - 192.9 = 9.7 kcal/mol

CSC1CCNC1 + chlorine, ClCl → hydrogen chloride, Cl + CSC1CCNC1Cl
Broken: H-C in CSC1CCNC1 89.5, Cl-Cl in chlorine, ClCl 57.8
Formed: H-Cl in hydrogen chloride, Cl 103.0, C-Cl in CSC1CCNC1Cl 80.9
ΔH = 147.3 - 183.9 = -36.6 kcal/mol